Calculated reaction enthalpies from bond strengths (isolated molecules, 298.15 K, bond dissociation enthalpies in kcal/mol, ±0.7 kcal/mol)

N=C(Cc1ccncc1)OCOC(F)(F)F + chlorine, ClCl -> hydrogen chloride, Cl + N=C(Cc1ccncc1Cl)OCOC(F)(F)F; broken H-C in N=C(Cc1ccncc1)OCOC(F)(F)F 113.5, Cl-Cl in chlorine, ClCl 57.8; formed H-Cl in hydrogen chloride, Cl 103.0, C-Cl in N=C(Cc1ccncc1Cl)OCOC(F)(F)F 96.4; ΔH 171.3 - 199.4 = -28.1 kcal/mol